Bond strengths (computed, isolated molecules, 298.15 K, ±0.02 eV)

OC1CC(F)CO1:

bond  radicals formed       bond dissociation enthalpy (eV)
C-F   OC1C[CH]CO1 + [F]     4.886
O-H   [O]C1CC(F)CO1 + [H]   4.630
C-H   OC1[CH]C(F)CO1 + [H]  4.407
C-H   OC1C[C](F)CO1 + [H]   4.373
C-O   [OH] + FC1C[CH]OC1    4.300
C-H   O[C]1CC(F)CO1 + [H]   4.192
C-H   OC1CC(F)[CH]O1 + [H]  4.052

OC1CC(S)CO1:

bond  radicals formed       bond dissociation enthalpy (eV)
O-H   [O]C1CC(S)CO1 + [H]   4.603
C-H   OC1[CH]C(S)CO1 + [H]  4.286
C-O   [OH] + SC1C[CH]OC1    4.267
C-H   O[C]1CC(S)CO1 + [H]   4.168
C-H   OC1CC(S)[CH]O1 + [H]  4.093
C-H   OC1C[C](S)CO1 + [H]   4.044
S-H   OC1CC([S])CO1 + [H]   3.794
C-S   OC1C[CH]CO1 + [SH]    3.147

OC1CC(c2ccccc2)CO1:

bond  radicals formed              bond dissociation enthalpy (eV)
C-H   OC1CC(c2cc[c]cc2)CO1 + [H]   4.896
C-H   OC1CC(c2c[c]ccc2)CO1 + [H]   4.877
C-H   OC1CC(c2[c]cccc2)CO1 + [H]   4.864
O-H   [O]C1CC(c2ccccc2)CO1 + [H]   4.603
C-C   OC1C[CH]CO1 + [c]1ccccc1     4.378
C-H   OC1[CH]C(c2ccccc2)CO1 + [H]  4.314
C-O   [OH] + [CH]1CC(c2ccccc2)CO1  4.293
C-H   O[C]1CC(c2ccccc2)CO1 + [H]   4.178
C-H   OC1CC(c2ccccc2)[CH]O1 + [H]  4.105
C-H   OC1C[C](c2ccccc2)CO1 + [H]   3.704

OC1COC(Cc2ccccc2)C1:

bond  radicals formed               bond dissociation enthalpy (eV)
C-H   OC1COC(Cc2[c]cccc2)C1 + [H]   4.909
C-H   OC1COC(Cc2cc[c]cc2)C1 + [H]   4.899
C-H   OC1COC(Cc2c[c]ccc2)C1 + [H]   4.883
O-H   [O]C1COC(Cc2ccccc2)C1 + [H]   4.652
C-C   [CH2]C1CC(O)CO1 + [c]1ccccc1  4.591
C-H   OC1[CH]C(Cc2ccccc2)OC1 + [H]  4.282
C-H   O[C]1COC(Cc2ccccc2)C1 + [H]   4.262
C-O   [OH] + [CH]1COC(Cc2ccccc2)C1  4.160
C-H   OC1[CH]OC(Cc2ccccc2)C1 + [H]  4.087
C-H   OC1CO[C](Cc2ccccc2)C1 + [H]   4.025
C-H   OC1COC([CH]c2ccccc2)C1 + [H]  3.971
C-C   OC1C[CH]OC1 + [CH2]c1ccccc1   3.279

OC1COC(F)C1:

bond  radicals formed       bond dissociation enthalpy (eV)
C-F   OC1C[CH]OC1 + [F]     5.106
O-H   [O]C1COC(F)C1 + [H]   4.666
C-H   OC1[CH]C(F)OC1 + [H]  4.418
C-H   OC1CO[C](F)C1 + [H]   4.394
C-H   O[C]1COC(F)C1 + [H]   4.235
C-H   OC1[CH]OC(F)C1 + [H]  4.173
C-O   [OH] + FC1C[CH]CO1    4.119

OC1COC(O)C1:

bond  radicals formed       bond dissociation enthalpy (eV)
O-H   [O]C1CC(O)CO1 + [H]   4.659
O-H   [O]C1COC(O)C1 + [H]   4.653
C-H   OC1[CH]C(O)OC1 + [H]  4.449
C-O   OC1C[CH]OC1 + [OH]    4.330
C-H   O[C]1COC(O)C1 + [H]   4.266
C-H   O[C]1CC(O)CO1 + [H]   4.232
C-O   [OH] + OC1C[CH]CO1    4.157
C-H   OC1[CH]OC(O)C1 + [H]  4.113

OC1COC(c2ccccc2)C1:

bond  radicals formed              bond dissociation enthalpy (eV)
C-H   OC1COC(c2cc[c]cc2)C1 + [H]   4.903
C-H   OC1COC(c2c[c]ccc2)C1 + [H]   4.882
C-H   OC1COC(c2[c]cccc2)C1 + [H]   4.868
O-H   [O]C1COC(c2ccccc2)C1 + [H]   4.586
C-H   OC1[CH]C(c2ccccc2)OC1 + [H]  4.302
C-C   OC1C[CH]OC1 + [c]1ccccc1     4.238
C-H   O[C]1COC(c2ccccc2)C1 + [H]   4.178
C-O   [OH] + [CH]1COC(c2ccccc2)C1  4.090
C-H   OC1[CH]OC(c2ccccc2)C1 + [H]  4.031
C-H   OC1CO[C](c2ccccc2)C1 + [H]   3.501

OCC1CC(C(F)(F)F)CO1:

bond  radicals formed                bond dissociation enthalpy (eV)
C-F   OCC1CC([C](F)F)CO1 + [F]       5.548
O-H   [O]CC1CC(C(F)(F)F)CO1 + [H]    4.661
C-H   OCC1[CH]C(C(F)(F)F)CO1 + [H]   4.338
C-H   OCC1C[C](C(F)(F)F)CO1 + [H]    4.317
C-C   OCC1C[CH]CO1 + F[C](F)F        4.280
C-O   [OH] + [CH2]C1CC(C(F)(F)F)CO1  4.182
C-H   O[CH]C1CC(C(F)(F)F)CO1 + [H]   4.125
C-H   OC[C]1CC(C(F)(F)F)CO1 + [H]    4.110
C-H   OCC1CC(C(F)(F)F)[CH]O1 + [H]   4.072
C-C   [CH2]O + FC(F)(F)C1C[CH]OC1    3.698